# Calculated conformers (isolated molecules, atoms numbered as in the SMILES, hydrogens last, machine-learned potential, ±0.4 kJ/mol)

## C=C(C)/C=C\C=C/C(F)(F)F

conformer: shape | energy above the lowest (kJ/mol)
1: C1-C2-C4-C5 -46°; C4-C5-C6-C7 172°; C6-C7-C8-F9 -55° | 0.0
2: C1-C2-C4-C5 -180°; C4-C5-C6-C7 179°; C6-C7-C8-F9 60° | 0.3
3: C1-C2-C4-C5 50°; C4-C5-C6-C7 62°; C6-C7-C8-F9 139° | 21.6

## CS(=O)(=O)[C@@H]1C[C@@H](Cc2ccccc2)C(=O)O1

1: C1-S2-C5-C6 171°; C6-C7-C8-C9 51°; C7-C8-C9-C10 -97° | 0.0
2: C1-S2-C5-C6 171°; C6-C7-C8-C9 -64°; C7-C8-C9-C10 104° | 3.3
3: C1-S2-C5-C6 171°; C6-C7-C8-C9 52°; C7-C8-C9-C10 81° | 4.6

## CS(=O)(=O)[C@@H]1C[C@H](Cc2ccccc2)C(=O)O1

1: C1-S2-C5-C6 69°; C6-C7-C8-C9 -54°; C7-C8-C9-C10 95° | 0.0
2: C1-S2-C5-C6 171°; C6-C7-C8-C9 64°; C7-C8-C9-C10 -102° | 2.1
3: C1-S2-C5-C6 171°; C6-C7-C8-C9 -50°; C7-C8-C9-C10 -81° | 2.9
4: C1-S2-C5-C6 171°; C6-C7-C8-C9 -51°; C7-C8-C9-C10 -83° | 2.9
5: C1-S2-C5-C6 170°; C6-C7-C8-C9 -52°; C7-C8-C9-C10 -82° | 3.0

## Cc1ccc(OCCC#C[C@@H]2S[C@@H](B(O)O)C[C@@H]3CS[C@H]32)c(F)c1

1: C4-C5-O6-C7 -12°; C5-O6-C7-C8 -98°; O6-C7-C8-C9 61°; S12-C13-B14-O15 164°; C13-B14-O15-H36 178°; C10 on C11 equatorial; B14 on C13 axial; C19 on C18 equatorial; S20 on C21 equatorial | 0.0
2: C4-C5-O6-C7 31°; C5-O6-C7-C8 58°; O6-C7-C8-C9 47°; S12-C13-B14-O15 163°; C13-B14-O15-H36 178°; C10 on C11 equatorial; B14 on C13 axial; C19 on C18 equatorial; S20 on C21 equatorial | 6.8
3: C4-C5-O6-C7 6°; C5-O6-C7-C8 77°; O6-C7-C8-C9 -179°; S12-C13-B14-O15 163°; C13-B14-O15-H36 177°; C10 on C11 equatorial; B14 on C13 axial; C19 on C18 equatorial; S20 on C21 equatorial | 7.5
4: C4-C5-O6-C7 7°; C5-O6-C7-C8 175°; O6-C7-C8-C9 -63°; S12-C13-B14-O15 164°; C13-B14-O15-H36 178°; C10 on C11 equatorial; B14 on C13 axial; C19 on C18 equatorial; S20 on C21 equatorial | 9.1
5: C4-C5-O6-C7 4°; C5-O6-C7-C8 175°; O6-C7-C8-C9 -65°; S12-C13-B14-O15 -17°; C13-B14-O15-H36 3°; C10 on C11 equatorial; B14 on C13 axial; C19 on C18 equatorial; S20 on C21 equatorial | 21.9